Conformers of CC(=O)[C@@H]1CC[C@@H](c2ccccc2)CC1, calculated (gas phase, atoms numbered as in the SMILES, hydrogens last, ±0.1 kcal/mol):

conformer: shape, relative energy (kcal/mol)
1: C1-C2-C4-C5 -154°; C6-C7-C8-C9 -120°; C2 on C4 equatorial; C8 on C7 equatorial, 0.00
2: C1-C2-C4-C5 45°; C6-C7-C8-C9 -118°; C2 on C4 equatorial; C8 on C7 equatorial, 0.78
3: C1-C2-C4-C5 -58°; C6-C7-C8-C9 -118°, 5.79
4: C1-C2-C4-C5 -175°; C6-C7-C8-C9 -143°, 6.20